**Conformers of C(=N\c1nnnc2ncnnc12)/c1ccccn1, computed (gas phase, atoms numbered as in the SMILES, hydrogens last, ±0.004 eV)**

| conformer | shape | energy above the lowest (eV) |
| --- | --- | --- |
| 1 | C1-N2-C3-N4 -46°; N2-C1-C13-C14 1° | 0.000 |
| 2 | C1-N2-C3-N4 -49°; N2-C1-C13-C14 178° | 0.182 |